Tautomeric equilibria (calculated, isolated molecules, 298.15 K, machine-learned potential, ±0.4 kcal/mol):

tautomer A	tautomer B	ΔH (A to B) (kcal/mol)	ΔG (A to B) (kcal/mol)	B at equilibrium (%)
Nc1ccco1	N=C1CC=CO1	3.6	3.9	<1
COC(N)C(=O)NCO	COC(N)=C(O)NCO	27.8	27.7	<1
COC(N)C(=O)NCO	COC(N)C(O)=NCO	15.7	16.0	<1
COC(N)C(=O)NCO	COC(=N)C(O)NCO	14.0	14.4	<1